Bonds broken and formed, computed (isolated molecules, 298.15 K, bond dissociation enthalpies in kJ/mol, ±2 kJ/mol)

O=S(=O)(O)OC=CCl + methane (C) → CC=CCl + O=S(=O)(O)O; broken C-O in O=S(=O)(O)OC=CCl 412.6, C-H in methane (C) 438.0; formed C-C in CC=CCl 431.6, O-H in O=S(=O)(O)O 459.1; ΔH 850.6 - 890.7 = -40.1 kJ/mol